## Bond lengths and angles (computed, gas phase, atoms numbered as in the SMILES, hydrogens last)

### Cc1nc(CO)ccc1C(=O)OCF

bond	length (Å)
C1-C2	1.497
C2:N3	1.342
N3:C4	1.330
C4-C5	1.509
C5-O6	1.400
C4:C7	1.392
C7:C8	1.379
C8:C9	1.398
C9-C10	1.480
C10=O11	1.201
C10-O12	1.368
O12-C13	1.399
C13-F14	1.365
C9:C2	1.404
C1-H15	1.085
C1-H16	1.088
C1-H17	1.088
C5-H18	1.094
C5-H19	1.094
O6-H20	0.968
C7-H21	1.081
C8-H22	1.079
C13-H23	1.085
C13-H24	1.084

angle	value (degrees)
C1-C2-N3	115.4
C1-C2-C9	124.0
N3-C2-C9	120.5
C2-N3-C4	120.2
N3-C4-C5	115.8
N3-C4-C7	122.7
C5-C4-C7	121.5
C4-C5-O6	112.4
C4-C7-C8	118.0
C7-C8-C9	119.7
C8-C9-C10	120.1
C8-C9-C2	118.8
C10-C9-C2	121.1
C9-C10-O11	126.3

### C#CCC[C@@](O)(OC)C(F)(F)F

bond	length (Å)
C1#C2	1.206
C2-C3	1.464
C3-C4	1.530
C4-C5	1.528
C5-O6	1.392
C5-O7	1.396
O7-C8	1.426
C5-C9	1.544
C9-F10	1.334
C9-F11	1.332
C9-F12	1.335
C1-H13	1.062
C3-H14	1.088
C3-H15	1.090
C4-H16	1.088
C4-H17	1.089
O6-H18	0.965
C8-H19	1.089
C8-H20	1.087
C8-H21	1.085

angle	value (degrees)
C1-C2-C3	178.4
C2-C3-C4	113.5
C3-C4-C5	113.3
C4-C5-O6	113.7
C4-C5-O7	105.9
C4-C5-C9	108.9
O6-C5-O7	113.3
O6-C5-C9	104.2
O7-C5-C9	110.9
C5-O7-C8	117.0
C5-C9-F10	111.0
C5-C9-F11	112.3
C5-C9-F12	110.6
F10-C9-F11	107.5

### COc1nncnc1OC(=O)N(C)c1nnon1

bond	length (Å)
C1-O2	1.434
O2-C3	1.328
C3:N4	1.310
N4:N5	1.348
N5:C6	1.313
C6:N7	1.355
N7:C8	1.290
C8-O9	1.370
O9-C10	1.359
C10=O11	1.197
C10-N12	1.376
N12-C13	1.463
N12-C14	1.379
C14:N15	1.383
N15:N16	1.253
N16:O17	1.388
O17:N18	1.358
C8:C3	1.417
N18:C14	1.301
C1-H19	1.087
C1-H20	1.083
C1-H21	1.087
C6-H22	1.079
C13-H23	1.083
C13-H24	1.088
C13-H25	1.086

angle	value (degrees)
C1-O2-C3	115.8
O2-C3-N4	121.6
O2-C3-C8	117.9
N4-C3-C8	120.6
C3-N4-N5	118.7
N4-N5-C6	118.0
N5-C6-N7	126.6
C6-N7-C8	114.7
N7-C8-O9	118.1
N7-C8-C3	121.4
O9-C8-C3	120.4
C8-O9-C10	115.4
O9-C10-O11	124.4
O9-C10-N12	110.8